Computed reaction enthalpies from bond strengths (isolated molecules, 298.15 K, bond dissociation enthalpies in kJ/mol, from a machine-learned potential, ±2 kJ/mol)

CC(=O)OC(NC(=O)c1ccccc1)C(C)=O + C → CNC(=O)c1ccccc1 + CC(=O)COC(C)=O
Broken: N-C in CC(=O)OC(NC(=O)c1ccccc1)C(C)=O 367.7, C-H in C 438.0
Formed: N-C in CNC(=O)c1ccccc1 389.8, C-H in CC(=O)COC(C)=O 375.6
ΔH = 805.7 - 765.4 = 40.3 kJ/mol

O=CN1CCC(C(F)(F)F)C1 + Br → FC(F)(F)C1CCN(Br)C1 + C=O
Broken: N-C in O=CN1CCC(C(F)(F)F)C1 380.5, Br-H in Br 364.7
Formed: N-Br in FC(F)(F)C1CCN(Br)C1 190.1, C-H in C=O 368.5
ΔH = 745.2 - 558.6 = 186.6 kJ/mol

CC(C)(C)CC(=S)OCC1CC1 + ClCl → Cl + CC(C)(C)CC(=S)OC(Cl)C1CC1
Broken: H-C in CC(C)(C)CC(=S)OCC1CC1 399.0, Cl-Cl in ClCl 242.0
Formed: H-Cl in Cl 431.1, C-Cl in CC(C)(C)CC(=S)OC(Cl)C1CC1 335.2
ΔH = 641.0 - 766.3 = -125.3 kJ/mol

OC1CCC1c1ccncc1 + Cl → OC1CCC1(Cl)c1ccncc1 + [H][H]
Broken: C-H in OC1CCC1c1ccncc1 369.1, Cl-H in Cl 431.1
Formed: C-Cl in OC1CCC1(Cl)c1ccncc1 313.7, H-H in [H][H] 435.4
ΔH = 800.2 - 749.1 = 51.1 kJ/mol